Reaction enthalpies from bond strengths (calculated, isolated molecules, 298.15 K, bond dissociation enthalpies in kcal/mol, ±0.6 kcal/mol)

CS(=O)(=O)C=CC(=O)CS(C)(=O)=O + Cl -> CS(=O)(=O)CCl + CS(=O)(=O)C=CC=O; broken C-C in CS(=O)(=O)C=CC(=O)CS(C)(=O)=O 80.7, Cl-H in Cl 103.0; formed C-Cl in CS(=O)(=O)CCl 82.4, C-H in CS(=O)(=O)C=CC=O 84.9; ΔH 183.7 - 167.3 = 16.4 kcal/mol